A molecule relaxed and distorted: computed positions (Å); atoms in the order of the SMILES, hydrogens last

CC(=O)Oc1cccnc1CF:

1.994 eV higher:
20
positions
C 0.702 0.495 3.157
C 0.138 0.262 1.936
O -1.074 0.956 1.594
O 0.556 -0.502 1.040
C 0.060 -0.617 -0.247
C -0.305 -1.883 -0.669
C -0.760 -2.045 -1.968
C -0.828 -0.925 -2.784
N -0.452 0.291 -2.388
C -0.011 0.455 -1.139
C 0.359 1.869 -0.794
F 1.426 1.915 0.094
H 0.113 1.046 3.880
H 1.629 1.025 2.953
H 0.955 -0.492 3.538
H -0.232 -2.710 0.022
H -1.057 -3.014 -2.339
H -1.183 -1.004 -3.803
H -0.482 2.377 -0.324
H 0.650 2.383 -1.707

Relaxed:
20
positions
C 0.702 0.495 3.157
C -0.064 0.378 1.880
O -1.074 0.956 1.594
O 0.556 -0.502 1.040
C 0.060 -0.617 -0.247
C -0.305 -1.883 -0.669
C -0.760 -2.045 -1.968
C -0.828 -0.925 -2.784
N -0.452 0.291 -2.388
C -0.011 0.455 -1.139
C 0.359 1.869 -0.794
F 1.426 1.915 0.094
H 0.113 1.046 3.880
H 1.629 1.025 2.953
H 0.955 -0.492 3.538
H -0.232 -2.710 0.022
H -1.057 -3.014 -2.339
H -1.183 -1.004 -3.803
H -0.482 2.377 -0.324
H 0.650 2.383 -1.707